Conformers, computed (isolated molecules, atoms numbered as in the SMILES, hydrogens last, machine-learned potential, ±0.4 kJ/mol)

**O=C(NCCl)N[C@H]1CO1**

conformer: shape, energy above the lowest (kJ/mol)
1: O1-C2-N3-C4 -10°; C2-N3-C4-Cl5 -83°; O1-C2-N6-C7 -158°; C2-N6-C7-C8 -147°; hydrogen bond N3-H···O9 2.24 Å, 0.0
2: O1-C2-N3-C4 13°; C2-N3-C4-Cl5 93°; O1-C2-N6-C7 -151°; C2-N6-C7-C8 -147°; hydrogen bond N3-H···O9 2.21 Å, 1.9
3: O1-C2-N3-C4 174°; C2-N3-C4-Cl5 75°; O1-C2-N6-C7 -4°; C2-N6-C7-C8 162°, 4.9
4: O1-C2-N3-C4 -179°; C2-N3-C4-Cl5 -73°; O1-C2-N6-C7 -8°; C2-N6-C7-C8 111°, 8.8

**O=C(NCCl)NCc1ccccc1**

1: O1-C2-N3-C4 -179°; C2-N3-C4-Cl5 -73°; O1-C2-N6-C7 -7°; C2-N6-C7-C8 -89°; N6-C7-C8-C9 76°, 0.0
2: O1-C2-N3-C4 -179°; C2-N3-C4-Cl5 -73°; O1-C2-N6-C7 -6°; C2-N6-C7-C8 177°; N6-C7-C8-C9 -76°, 2.9
3: O1-C2-N3-C4 -179°; C2-N3-C4-Cl5 -72°; O1-C2-N6-C7 -7°; C2-N6-C7-C8 179°; N6-C7-C8-C9 -86°, 3.1
4: O1-C2-N3-C4 16°; C2-N3-C4-Cl5 91°; O1-C2-N6-C7 -155°; C2-N6-C7-C8 -79°; N6-C7-C8-C9 -42°, 3.8

**O=C(NCCl)Nc1ccc(C(F)(F)F)cc1**

1: O1-C2-N3-C4 -14°; C2-N3-C4-Cl5 -82°; O1-C2-N6-C7 1°; C2-N6-C7-C8 6°; C9-C10-C11-F12 129°, 0.0
2: O1-C2-N3-C4 -16°; C2-N3-C4-Cl5 -83°; O1-C2-N6-C7 0°; C2-N6-C7-C8 180°; C9-C10-C11-F12 -36°, 0.0
3: O1-C2-N3-C4 -174°; C2-N3-C4-Cl5 -74°; O1-C2-N6-C7 2°; C2-N6-C7-C8 20°; C9-C10-C11-F12 104°, 0.6
4: O1-C2-N3-C4 174°; C2-N3-C4-Cl5 74°; O1-C2-N6-C7 -2°; C2-N6-C7-C8 161°; C9-C10-C11-F12 129°, 0.6

**O=C(NCF)NC1CC1**

1: O1-C2-N3-C4 -14°; C2-N3-C4-F5 -88°; O1-C2-N6-C7 161°; C2-N6-C7-C8 82°, 0.0
2: O1-C2-N3-C4 175°; C2-N3-C4-F5 72°; O1-C2-N6-C7 5°; C2-N6-C7-C8 -154°, 5.3
3: O1-C2-N3-C4 173°; C2-N3-C4-F5 73°; O1-C2-N6-C7 2°; C2-N6-C7-C8 70°, 9.7
4: O1-C2-N3-C4 -158°; C2-N3-C4-F5 -102°; O1-C2-N6-C7 -146°; C2-N6-C7-C8 -117°, 20.7

**O=C(NCF)Nc1ccncc1**

1: O1-C2-N3-C4 -168°; C2-N3-C4-F5 -74°; O1-C2-N6-C7 5°; C2-N6-C7-C8 15°, 0.0
2: O1-C2-N3-C4 14°; C2-N3-C4-F5 84°; O1-C2-N6-C7 1°; C2-N6-C7-C8 -4°, 0.1
3: O1-C2-N3-C4 -11°; C2-N3-C4-F5 -81°; O1-C2-N6-C7 -173°; C2-N6-C7-C8 34°, 5.2
4: O1-C2-N3-C4 -16°; C2-N3-C4-F5 -91°; O1-C2-N6-C7 168°; C2-N6-C7-C8 -34°, 5.8

**O=C(NCO)NC1CCC1**

1: O1-C2-N3-C4 7°; C2-N3-C4-O5 63°; N3-C4-O5-H14 -67°; O1-C2-N6-C7 7°; C2-N6-C7-C8 -170°; hydrogen bond O5-H···O1 2.25 Å, 0.0
2: O1-C2-N3-C4 -8°; C2-N3-C4-O5 -61°; N3-C4-O5-H14 67°; O1-C2-N6-C7 -177°; C2-N6-C7-C8 -83°; hydrogen bond O5-H···O1 2.22 Å, 3.3
3: O1-C2-N3-C4 10°; C2-N3-C4-O5 62°; N3-C4-O5-H14 -67°; O1-C2-N6-C7 163°; C2-N6-C7-C8 -68°; hydrogen bond O5-H···O1 2.27 Å, 4.9
4: O1-C2-N3-C4 -158°; C2-N3-C4-O5 -77°; N3-C4-O5-H14 -55°; O1-C2-N6-C7 -5°; C2-N6-C7-C8 -178°; hydrogen bond N6-H···O5 2.20 Å, 10.6
5: O1-C2-N3-C4 -159°; C2-N3-C4-O5 -76°; N3-C4-O5-H14 -55°; O1-C2-N6-C7 -7°; C2-N6-C7-C8 -76°; hydrogen bond N6-H···O5 2.19 Å, 15.5